Calculated acidities (isolated molecules, 298.15 K, from a machine-learned potential, ±0.5 kcal/mol)

**NCC=C=CCC(=O)O**

ion formed	atom	deprotonation enthalpy (kcal/mol)
NCC=C=CCC(=O)[O-]	O	339.6
NCC=C=C[CH-]C(=O)O	C	353.1

**O=C(O)C1CCN(Cl)C(=O)C1**

ion formed	atom	deprotonation enthalpy (kcal/mol)
O=C([O-])C1CCN(Cl)C(=O)C1	O	332.6
O=C(O)[C-]1CCN(Cl)C(=O)C1	C	354.1
O=C(O)C1[CH-]C(=O)N(Cl)CC1	C	358.5

**NCc1ccc2c(C(F)(F)F)c[nH]c2c1**

ion formed	atom	deprotonation enthalpy (kcal/mol)
NCc1ccc2c(C(F)(F)F)c[n-]c2c1	N	335.6
[NH-]Cc1ccc2c(C(F)(F)F)c[nH]c2c1	N	385.9